## Bond dissociation enthalpy by substituent (computed, isolated molecules, 298.15 K, ±2 kJ/mol)

{"substituent": "cyclopropyl", "molecule": "NC(CCO)CC1CC1", "product": "[NH2] + OCC[CH]CC1CC1", "bond_dissociation_enthalpy_kj_per_mol": 371}
{"substituent": "hydroxy", "molecule": "NC(CO)CCO", "product": "[NH2] + OC[CH]CCO", "bond_dissociation_enthalpy_kj_per_mol": 367}
{"substituent": "vinyl", "molecule": "C=CCC(N)CCO", "product": "C=CC[CH]CCO + [NH2]", "bond_dissociation_enthalpy_kj_per_mol": 373}
{"substituent": "methoxy", "molecule": "COCC(N)CCO", "product": "COC[CH]CCO + [NH2]", "bond_dissociation_enthalpy_kj_per_mol": 363}
{"substituent": "trifluoromethyl", "molecule": "NC(CCO)CC(F)(F)F", "product": "[NH2] + OCC[CH]CC(F)(F)F", "bond_dissociation_enthalpy_kj_per_mol": 363}
{"substituent": "aminomethyl", "molecule": "NCCC(N)CCO", "product": "NCC[CH]CCO + [NH2]", "bond_dissociation_enthalpy_kj_per_mol": 343}
{"substituent": "H", "molecule": "CC(N)CCO", "product": "C[CH]CCO + [NH2]", "bond_dissociation_enthalpy_kj_per_mol": 371}
{"substituent": "methyl", "molecule": "CCC(N)CCO", "product": "CC[CH]CCO + [NH2]", "bond_dissociation_enthalpy_kj_per_mol": 371}
{"substituent": "formyl", "molecule": "NC(CC=O)CCO", "product": "[NH2] + O=CC[CH]CCO", "bond_dissociation_enthalpy_kj_per_mol": 355}
{"substituent": "ethyl", "molecule": "CCCC(N)CCO", "product": "CCC[CH]CCO + [NH2]", "bond_dissociation_enthalpy_kj_per_mol": 363}
{"substituent": "methylsulfonyl", "molecule": "CS(=O)(=O)CC(N)CCO", "product": "CS(=O)(=O)C[CH]CCO + [NH2]", "bond_dissociation_enthalpy_kj_per_mol": 348}
{"substituent": "methoxycarbonyl", "molecule": "COC(=O)CC(N)CCO", "product": "COC(=O)C[CH]CCO + [NH2]", "bond_dissociation_enthalpy_kj_per_mol": 366}

{"substituent": "vinyl", "molecule": "C=Cc1ccc(C(=O)OC)cn1", "product": "C=Cc1[c]cc(C(=O)OC)cn1 + [H]", "bond_dissociation_enthalpy_kj_per_mol": 474}
{"substituent": "amino", "molecule": "COC(=O)c1ccc(N)nc1", "product": "COC(=O)c1c[c]c(N)nc1 + [H]", "bond_dissociation_enthalpy_kj_per_mol": 474}
{"substituent": "isopropyl", "molecule": "COC(=O)c1ccc(C(C)C)nc1", "product": "COC(=O)c1c[c]c(C(C)C)nc1 + [H]", "bond_dissociation_enthalpy_kj_per_mol": 473}
{"substituent": "cyano", "molecule": "COC(=O)c1ccc(C#N)nc1", "product": "COC(=O)c1c[c]c(C#N)nc1 + [H]", "bond_dissociation_enthalpy_kj_per_mol": 481}
{"substituent": "methoxy", "molecule": "COC(=O)c1ccc(OC)nc1", "product": "COC(=O)c1c[c]c(OC)nc1 + [H]", "bond_dissociation_enthalpy_kj_per_mol": 481}
{"substituent": "hydroxymethyl", "molecule": "COC(=O)c1ccc(CO)nc1", "product": "COC(=O)c1c[c]c(CO)nc1 + [H]", "bond_dissociation_enthalpy_kj_per_mol": 475}
{"substituent": "methyl", "molecule": "COC(=O)c1ccc(C)nc1", "product": "COC(=O)c1c[c]c(C)nc1 + [H]", "bond_dissociation_enthalpy_kj_per_mol": 473}
{"substituent": "methoxycarbonyl", "molecule": "COC(=O)c1ccc(C(=O)OC)nc1", "product": "COC(=O)c1c[c]c(C(=O)OC)nc1 + [H]", "bond_dissociation_enthalpy_kj_per_mol": 482}
{"substituent": "carbamoyl", "molecule": "COC(=O)c1ccc(C(N)=O)nc1", "product": "COC(=O)c1c[c]c(C(N)=O)nc1 + [H]", "bond_dissociation_enthalpy_kj_per_mol": 485}
{"substituent": "chloro", "molecule": "COC(=O)c1ccc(Cl)nc1", "product": "COC(=O)c1c[c]c(Cl)nc1 + [H]", "bond_dissociation_enthalpy_kj_per_mol": 480}
{"substituent": "carboxy", "molecule": "COC(=O)c1ccc(C(=O)O)nc1", "product": "COC(=O)c1c[c]c(C(=O)O)nc1 + [H]", "bond_dissociation_enthalpy_kj_per_mol": 486}
{"substituent": "benzyl", "molecule": "COC(=O)c1ccc(Cc2ccccc2)nc1", "product": "COC(=O)c1c[c]c(Cc2ccccc2)nc1 + [H]", "bond_dissociation_enthalpy_kj_per_mol": 473}